**Bond lengths and angles (computed, isolated molecules, atoms numbered as in the SMILES, hydrogens last)**

O=C(N[C@@H]1CCCCO1)N[C@]1(CCO)C[C@@H]2CCCC[C@H]2SCN1

bond: length (Å)
O1=C2: 1.226
C2-N3: 1.380
N3-C4: 1.439
C4-C5: 1.521
C5-C6: 1.525
C6-C7: 1.524
C7-C8: 1.518
C8-O9: 1.420
C2-N10: 1.362
N10-C11: 1.477
C11-C12: 1.542
C12-C13: 1.514
C13-O14: 1.429
C11-C15: 1.538
C15-C16: 1.556
C16-C17: 1.538
C17-C18: 1.521
C18-C19: 1.521
C19-C20: 1.522
C20-C21: 1.530
C21-S22: 1.836
S22-C23: 1.828
C23-N24: 1.436
O9-C4: 1.414
N24-C11: 1.449
C21-C16: 1.534
N3-H25: 1.007
C4-H26: 1.094
C5-H27: 1.094
C5-H28: 1.090
C6-H29: 1.094
C6-H30: 1.090
C7-H31: 1.091
C7-H32: 1.092
C8-H33: 1.098
C8-H34: 1.088
N10-H35: 1.009
C12-H36: 1.088
C12-H37: 1.092
C13-H38: 1.092
C13-H39: 1.093
O14-H40: 0.958
C15-H41: 1.089
C15-H42: 1.092
C16-H43: 1.096
C17-H44: 1.095
C17-H45: 1.092
C18-H46: 1.094
C18-H47: 1.091
C19-H48: 1.094
C19-H49: 1.091
C20-H50: 1.092
C20-H51: 1.094
C21-H52: 1.091
C23-H53: 1.088
C23-H54: 1.087
N24-H55: 1.013

angle: value (degrees)
O1-C2-N3: 122.0
O1-C2-N10: 124.5
N3-C2-N10: 113.5
C2-N3-C4: 118.9
N3-C4-C5: 113.5
N3-C4-O9: 105.3
C5-C4-O9: 110.8
C4-C5-C6: 110.0
C5-C6-C7: 109.6
C6-C7-C8: 109.8
C7-C8-O9: 111.7
C8-O9-C4: 111.5
C2-N10-C11: 123.9
N10-C11-C12: 108.6

O=C(N[C@@H]1CCCCO1)c1c(O)c(O)cc2ccc(S)cc12

bond: length (Å)
O1=C2: 1.237
C2-N3: 1.352
N3-C4: 1.430
C4-C5: 1.518
C5-C6: 1.526
C6-C7: 1.524
C7-C8: 1.517
C8-O9: 1.422
C2-C10: 1.484
C10:C11: 1.384
C11-O12: 1.344
C11:C13: 1.422
C13-O14: 1.353
C13:C15: 1.362
C15:C16: 1.418
C16:C17: 1.413
C17:C18: 1.370
C18:C19: 1.410
C19-S20: 1.765
C19:C21: 1.378
C21:C22: 1.418
O9-C4: 1.419
C22:C10: 1.436
C22:C16: 1.420
N3-H23: 1.005
C4-H24: 1.094
C5-H25: 1.090
C5-H26: 1.094
C6-H27: 1.094
C6-H28: 1.090
C7-H29: 1.091
C7-H30: 1.092
C8-H31: 1.097
C8-H32: 1.087
O12-H33: 0.987
O14-H34: 0.965
C15-H35: 1.081
C17-H36: 1.082
C18-H37: 1.081
S20-H38: 1.337
C21-H39: 1.081

angle: value (degrees)
O1-C2-N3: 121.4
O1-C2-C10: 121.1
N3-C2-C10: 117.2
C2-N3-C4: 123.1
N3-C4-C5: 111.2
N3-C4-O9: 107.0
C5-C4-O9: 110.8
C4-C5-C6: 110.0
C5-C6-C7: 110.1
C6-C7-C8: 109.8
C7-C8-O9: 111.2
C8-O9-C4: 111.4
C2-C10-C11: 115.6
C2-C10-C22: 125.2

O=C(N[C@@H]1CCCCO1)c1ccc2c(c1)CC2

bond: length (Å)
O1=C2: 1.223
C2-N3: 1.357
N3-C4: 1.443
C4-C5: 1.518
C5-C6: 1.525
C6-C7: 1.525
C7-C8: 1.518
C8-O9: 1.422
C2-C10: 1.496
C10:C11: 1.401
C11:C12: 1.398
C12:C13: 1.382
C13:C14: 1.391
C14:C15: 1.380
C14-C16: 1.518
C16-C17: 1.573
O9-C4: 1.412
C15:C10: 1.402
C17-C13: 1.518
N3-H18: 1.005
C4-H19: 1.098
C5-H20: 1.089
C5-H21: 1.092
C6-H22: 1.089
C6-H23: 1.094
C7-H24: 1.091
C7-H25: 1.092
C8-H26: 1.087
C8-H27: 1.097
C11-H28: 1.082
C12-H29: 1.081
C15-H30: 1.080
C16-H31: 1.088
C16-H32: 1.088
C17-H33: 1.089
C17-H34: 1.088

angle: value (degrees)
O1-C2-N3: 121.7
O1-C2-C10: 121.9
N3-C2-C10: 116.4
C2-N3-C4: 120.7
N3-C4-C5: 112.6
N3-C4-O9: 104.2
C5-C4-O9: 111.4
C4-C5-C6: 109.5
C5-C6-C7: 109.6
C6-C7-C8: 109.8
C7-C8-O9: 111.6
C8-O9-C4: 111.6
C2-C10-C11: 122.0
C2-C10-C15: 116.7

O=C(N[C@@H]1CCCCOC1)[C@@H]1NCCC[C@@H]2SCSC[C@H]2N1

bond: length (Å)
O1=C2: 1.221
C2-N3: 1.349
N3-C4: 1.454
C4-C5: 1.529
C5-C6: 1.529
C6-C7: 1.527
C7-C8: 1.518
C8-O9: 1.420
O9-C10: 1.407
C2-C11: 1.544
C11-N12: 1.455
N12-C13: 1.469
C13-C14: 1.523
C14-C15: 1.528
C15-C16: 1.537
C16-S17: 1.819
S17-C18: 1.799
C18-S19: 1.800
S19-C20: 1.803
C20-C21: 1.526
C21-N22: 1.467
C10-C4: 1.532
N22-C11: 1.444
C21-C16: 1.540
N3-H23: 1.008
C4-H24: 1.089
C5-H25: 1.091
C5-H26: 1.091
C6-H27: 1.091
C6-H28: 1.095
C7-H29: 1.093
C7-H30: 1.092
C8-H31: 1.097
C8-H32: 1.089
C10-H33: 1.098
C10-H34: 1.090
C11-H35: 1.093
N12-H36: 1.013
C13-H37: 1.090
C13-H38: 1.099
C14-H39: 1.093
C14-H40: 1.092
C15-H41: 1.095
C15-H42: 1.092
C16-H43: 1.090
C18-H44: 1.090
C18-H45: 1.088
C20-H46: 1.090
C20-H47: 1.092
C21-H48: 1.093
N22-H49: 1.012

angle: value (degrees)
O1-C2-N3: 124.2
O1-C2-C11: 120.4
N3-C2-C11: 115.4
C2-N3-C4: 122.6
N3-C4-C5: 112.0
N3-C4-C10: 106.6
C5-C4-C10: 114.1
C4-C5-C6: 115.1
C5-C6-C7: 112.5
C6-C7-C8: 114.7
C7-C8-O9: 114.1
C8-O9-C10: 113.6
O9-C10-C4: 114.0
C2-C11-N12: 111.2

O=C(N[C@@H]1CCCCOC1)[C@@H]1NCCC[C@H]2SCSC[C@H]2N1

bond: length (Å)
O1=C2: 1.225
C2-N3: 1.340
N3-C4: 1.448
C4-C5: 1.527
C5-C6: 1.528
C6-C7: 1.529
C7-C8: 1.526
C8-O9: 1.419
O9-C10: 1.417
C2-C11: 1.540
C11-N12: 1.442
N12-C13: 1.453
C13-C14: 1.525
C14-C15: 1.531
C15-C16: 1.528
C16-S17: 1.822
S17-C18: 1.818
C18-S19: 1.812
S19-C20: 1.802
C20-C21: 1.535
C21-N22: 1.459
C10-C4: 1.523
N22-C11: 1.454
C21-C16: 1.543
N3-H23: 1.009
C4-H24: 1.091
C5-H25: 1.091
C5-H26: 1.094
C6-H27: 1.093
C6-H28: 1.091
C7-H29: 1.092
C7-H30: 1.092
C8-H31: 1.095
C8-H32: 1.089
C10-H33: 1.090
C10-H34: 1.093
C11-H35: 1.102
N12-H36: 1.011
C13-H37: 1.090
C13-H38: 1.101
C14-H39: 1.092
C14-H40: 1.092
C15-H41: 1.091
C15-H42: 1.095
C16-H43: 1.090
C18-H44: 1.088
C18-H45: 1.088
C20-H46: 1.089
C20-H47: 1.089
C21-H48: 1.091
N22-H49: 1.008

angle: value (degrees)
O1-C2-N3: 124.5
O1-C2-C11: 120.5
N3-C2-C11: 115.0
C2-N3-C4: 122.8
N3-C4-C5: 111.3
N3-C4-C10: 107.2
C5-C4-C10: 114.0
C4-C5-C6: 115.2
C5-C6-C7: 112.7
C6-C7-C8: 114.2
C7-C8-O9: 114.9
C8-O9-C10: 115.4
O9-C10-C4: 110.2
C2-C11-N12: 105.9